## Computed heats of reaction (isolated molecules, 298.15 K, machine-learned potential, ±0.6 kcal/mol)

reaction: reaction enthalpy (kcal/mol), Gibbs energy of reaction (kcal/mol)
CCC(=O)CC(F)(F)F + O -> CCC(O)(O)CC(F)(F)F: -5.7, 6.6
CCC(=O)CCC#N + O -> CCC(=O)CCC(N)=O: -18.8, -6.7